Calculated electron affinities of radicals (gas phase, 298.15 K, ±2 kJ/mol)

radical	anion	electron affinity (kJ/mol)
Cc1cnc(CC[O])o1	Cc1cnc(CC[O-])o1	200.4
[NH]S(=O)(=O)c1cnoc1	[NH-]S(=O)(=O)c1cnoc1	360.5
[CH2]S(=O)(=O)c1ncno1	[CH2-]S(=O)(=O)c1ncno1	295.4